Distorted molecules: computed positions (Å) and forces (eV/Å, ±0.009); atoms in the order of the SMILES, hydrogens last

## ClCCC[C@@H](Cl)c1cccs1

Energy above the relaxed shape: 7.601 eV

atom  x (Å)   y (Å)   z (Å)   Fx (eV/Å)  Fy (eV/Å)  Fz (eV/Å)
Cl1   2.546   2.424   0.425   -0.280     -0.499     -0.502
C2    2.604   0.781   1.172   -1.226     9.879      10.327
C3    1.474   0.586   2.185   -1.303     -6.277     -6.280
C4    0.145   0.527   1.146   1.512      -2.054     3.438
C5    0.370   -0.523  0.035   2.624      6.002      2.073
Cl6   0.889   -1.954  0.527   2.741      -5.147     2.124
C7    -0.789  -0.667  -0.592  -9.595     0.655      -9.609
C8    -1.007  -0.299  -2.031  -2.840     0.675      1.299
C9    -2.459  -0.155  -2.746  3.753      -4.036     14.222
C10   -3.151  -0.953  -1.525  -2.610     2.551      -5.489
S11   -2.464  -1.179  -0.027  2.119      0.426      -0.473
H12   3.447   0.961   1.883   -0.002     -0.171     -0.610
H13   2.955   0.136   0.646   2.798      -7.858     -6.943
H14   1.293   1.195   2.958   0.058      2.570      2.476
H15   1.644   -0.591  2.572   -0.657     3.224      -0.768
H16   -0.516  -0.089  1.757   -1.102     1.119      0.316
H17   -0.209  1.484   0.748   0.075      -0.436     0.362
H18   1.002   0.026   -0.610  1.286      -0.195     -1.174
H19   -0.320  0.227   -2.624  1.870      0.205      -0.216
H20   -2.653  -0.328  -3.675  -1.290     -0.702     -5.486
H21   -4.280  -1.172  -1.699  2.067      0.067      0.916

Bond to hydrogen, length, relaxed length, force on H away from its neighbour:
C2–H12 1.117 1.085 -0.417
C2–H13 0.903 1.086 10.742
C3–H14 1.001 1.089 3.467
C3–H15 1.251 1.092 -3.361
C4–H16 1.091 1.091 0.213
C4–H17 1.095 1.091 -0.537
C5–H18 1.057 1.087 1.384
C8–H19 1.049 1.080 1.450
C9–H20 0.965 1.079 5.668
C10–H21 1.163 1.075 -2.156

## C[S@@](=O)C=C=Cc1ccc(C#N)cc1

Energy above the relaxed shape: 1.425 eV

atom  x (Å)   y (Å)   z (Å)   Fx (eV/Å)  Fy (eV/Å)  Fz (eV/Å)
C1    0.462   -4.530  -1.803  -0.011     0.015      -0.004
S2    1.183   -3.145  -0.913  0.034      -0.001     -0.015
O3    2.540   -2.957  -1.471  -0.039     -0.001     0.016
C4    0.141   -1.899  -1.673  0.029      -0.023     -0.026
C5    -0.586  -1.117  -0.928  -0.051     0.007      0.026
C6    -1.280  -0.339  -0.128  0.126      -0.051     -0.069
C7    -0.764  0.899   0.472   -0.112     -0.870     -0.492
C8    0.571   1.291   0.319   0.046      -0.058     -0.051
C9    1.028   2.464   0.891   0.968      0.090      -0.229
C10   0.152   3.265   1.629   4.685      0.190      -1.273
C11   0.622   4.484   2.222   -0.458     -0.095     0.084
N12   1.000   5.469   2.701   0.021      -0.088     -0.061
C13   -1.045  2.757   1.678   -7.151     7.225      6.463
C14   -1.628  1.704   1.216   -0.435     -4.555     -2.612
H15   0.573   -4.353  -2.872  -0.003     -0.001     0.013
H16   -0.584  -4.632  -1.523  0.006      -0.002     -0.007
H17   1.023   -5.415  -1.510  0.009      -0.004     0.002
H18   0.231   -1.803  -2.750  0.002      -0.001     -0.002
H19   -2.303  -0.612  0.100   -0.021     -0.003     0.001
H20   1.250   0.668   -0.248  -0.027     0.027      0.021
H21   2.059   2.765   0.774   0.078      -0.080     -0.072
H22   -1.850  3.506   2.366   2.217      -2.064     -1.896
H23   -2.660  1.405   1.340   0.088      0.345      0.182

Bond to hydrogen, length, relaxed length, force on H away from its neighbour:
C1–H15 1.089 1.089 -0.013
C1–H16 1.088 1.088 -0.007
C1–H17 1.088 1.088 0.008
C4–H18 1.085 1.085 0.002
C6–H19 1.083 1.083 0.021
C8–H20 1.082 1.082 -0.043
C9–H21 1.080 1.080 0.060
C13–H22 1.297 1.081 -3.574
C14–H23 1.082 1.082 -0.158

## CC[C@@H](O)[C@H](O)C(N)=O

Energy above the relaxed shape: 4.706 eV

atom  x (Å)   y (Å)   z (Å)   Fx (eV/Å)  Fy (eV/Å)  Fz (eV/Å)
C1    -0.423  -2.635  -0.446  -5.216     7.664      9.066
C2    -0.013  -1.071  -0.506  4.684      -5.810     -6.630
C3    -0.653  -0.177  0.282   -6.536     5.290      -0.018
O4    -0.452  -0.313  1.624   -2.648     0.111      3.849
C5    -0.442  1.332   -0.075  -3.433     0.046      -2.101
O6    -1.081  1.640   -1.541  4.327      0.451      3.173
C7    0.984   1.638   -0.031  -4.496     4.630      -13.839
N8    1.529   1.536   1.002   4.013      -2.492     11.394
O9    1.536   2.204   -1.070  -1.360     -1.776     2.287
H10   -1.508  -2.670  -0.702  0.877      -0.407     0.409
H11   -0.201  -2.870  0.762   -1.134     0.100      -3.137
H12   0.112   -3.207  -0.926  5.434      -5.487     -5.256
H13   1.092   -1.009  -0.442  -0.204     -0.181     0.799
H14   -0.015  -0.863  -1.645  -0.891     0.454      1.786
H15   -1.783  -0.197  0.059   1.223      -0.592     0.276
H16   -1.373  -0.057  2.061   3.287      -0.896     -1.136
H17   -1.029  1.972   0.688   0.942      -0.997     -1.286
H18   -0.190  2.100   -1.850  -2.164     -1.058     0.268
H19   1.271   0.926   1.753   -0.969     -0.066     0.127
H20   2.456   1.657   0.977   4.261      1.014      -0.032

Bond to hydrogen, length, relaxed length, force on H away from its neighbour:
C1–H10 1.115 1.090 -0.934
C1–H11 1.251 1.089 -3.250
C1–H12 0.919 1.088 9.328
C2–H13 1.109 1.092 -0.167
C2–H14 1.158 1.090 -1.674
C3–H15 1.152 1.094 -1.243
O4–H16 1.051 0.959 -3.571
C5–H17 1.156 1.097 -1.879
O6–H18 1.049 0.969 -2.380
N8–H19 1.001 1.007 0.385
N8–H20 0.935 1.005 4.356

## CS[C@@H](C)OO

Energy above the relaxed shape: 3.627 eV

atom  x (Å)   y (Å)   z (Å)   Fx (eV/Å)  Fy (eV/Å)  Fz (eV/Å)
C1    0.440   -1.578  0.645   6.918      -4.746     -0.519
S2    1.202   -0.013  0.781   2.124      -1.297     0.385
C3    0.091   0.905   -0.216  3.838      1.124      -0.558
C4    -0.049  0.377   -1.597  -11.000    1.555      3.556
O5    -1.046  0.951   0.453   -3.976     1.300      1.371
O6    -0.787  1.735   1.681   -9.843     12.529     -9.697
H7    0.904   -2.301  1.518   -0.717     1.807      -2.179
H8    0.512   -2.233  -0.327  0.499      1.613      1.493
H9    -0.483  -1.628  0.869   -6.799     0.473      1.636
H10   0.656   1.845   -0.167  -0.634     0.482      -0.555
H11   0.754   0.260   -2.023  8.248      -1.322     -4.355
H12   -0.665  -0.537  -1.498  0.681      0.071      -0.368
H13   -0.758  1.058   -2.174  1.132      -0.594     0.546
H14   -0.387  1.176   2.050   9.531      -12.996    9.244

Bond to hydrogen, length, relaxed length, force on H away from its neighbour:
C1–H7 1.225 1.087 -2.891
C1–H8 1.174 1.087 -2.105
C1–H9 0.951 1.087 6.959
C3–H10 1.098 1.092 0.062
C4–H11 0.917 1.087 9.420
C4–H12 1.107 1.088 -0.471
C4–H13 1.140 1.087 -1.335
O6–H14 0.780 0.971 18.571